**Calculated conformers of O=C(/C=C/[C@@H](O)c1ccco1)c1ccco1 (gas phase, atoms numbered as in the SMILES, hydrogens last, from a machine-learned potential, ±0.4 kJ/mol)**

conformer: shape | energy above the lowest (kJ/mol)
- 1: O1-C2-C3-C4 -3°; C3-C4-C5-O6 0°; C4-C5-O6-H20 74°; C4-C5-C7-C8 116°; O1-C2-C12-C13 0° | 0.00
- 2: O1-C2-C3-C4 4°; C3-C4-C5-O6 -132°; C4-C5-O6-H20 67°; C4-C5-C7-C8 110°; O1-C2-C12-C13 1° | 1.43
- 3: O1-C2-C3-C4 -2°; C3-C4-C5-O6 0°; C4-C5-O6-H20 176°; C4-C5-C7-C8 -98°; O1-C2-C12-C13 1° | 1.96
- 4: O1-C2-C3-C4 -3°; C3-C4-C5-O6 -4°; C4-C5-O6-H20 169°; C4-C5-C7-C8 -72°; O1-C2-C12-C13 -1° | 3.22
- 5: O1-C2-C3-C4 0°; C3-C4-C5-O6 120°; C4-C5-O6-H20 72°; C4-C5-C7-C8 117°; O1-C2-C12-C13 0° | 3.50